**Effects of one substituent, calculated (isolated molecules, 298.15 K, ±2 kJ/mol)**

Bond dissociation enthalpy

| substituent | molecule | product | bond dissociation enthalpy (kJ/mol) |
| --- | --- | --- | --- |
| ethyl | CCC(C)CCF | CCC(C)C[CH]F + [H] | 412 |
| methyl | CC(C)CCF | CC(C)C[CH]F + [H] | 412 |
| benzyl | CC(CCF)Cc1ccccc1 | CC(C[CH]F)Cc1ccccc1 + [H] | 413 |
| aminomethyl | CC(CN)CCF | CC(CN)C[CH]F + [H] | 414 |
| isopropyl | CC(C)C(C)CCF | CC(C)C(C)C[CH]F + [H] | 414 |
| amino | CC(N)CCF | CC(N)C[CH]F + [H] | 414 |
| tert-butyl | CC(CCF)C(C)(C)C | CC(C[CH]F)C(C)(C)C + [H] | 415 |
| methylsulfonyl | CC(CCF)S(C)(=O)=O | CC(C[CH]F)S(C)(=O)=O + [H] | 415 |
| trifluoromethyl | CC(CCF)C(F)(F)F | CC(C[CH]F)C(F)(F)F + [H] | 416 |
| dimethylamino | CC(CCF)N(C)C | CC(C[CH]F)N(C)C + [H] | 416 |
| H | CCCCF | CCC[CH]F + [H] | 417 |
| dimethoxyphosphoryl | COP(=O)(OC)C(C)CCF | COP(=O)(OC)C(C)C[CH]F + [H] | 417 |
| cyclopropyl | CC(CCF)C1CC1 | CC(C[CH]F)C1CC1 + [H] | 417 |
| hydroxymethyl | CC(CO)CCF | CC(CO)C[CH]F + [H] | 417 |
| acetamido | CC(=O)NC(C)CCF | CC(=O)NC(C)C[CH]F + [H] | 417 |
| methoxycarbonyl | COC(=O)C(C)CCF | COC(=O)C(C)C[CH]F + [H] | 417 |
| acetyl | CC(=O)C(C)CCF | CC(=O)C(C)C[CH]F + [H] | 418 |
| carboxy | CC(CCF)C(=O)O | CC(C[CH]F)C(=O)O + [H] | 418 |
| phenyl | CC(CCF)c1ccccc1 | CC(C[CH]F)c1ccccc1 + [H] | 418 |
| diazomethyl | CC(C=[N+]=[N-])CCF | CC(C=[N+]=[N-])C[CH]F + [H] | 418 |
| methylthio | CSC(C)CCF | CSC(C)C[CH]F + [H] | 418 |
| peroxycarboxy | CC(CCF)C(=O)OO | CC(C[CH]F)C(=O)OO + [H] | 418 |
| hydroxy | CC(O)CCF | CC(O)C[CH]F + [H] | 418 |
| formyl | CC(C=O)CCF | CC(C=O)C[CH]F + [H] | 418 |
| ethynyl | C#CC(C)CCF | C#CC(C)C[CH]F + [H] | 418 |
| mercapto | CC(S)CCF | CC(S)C[CH]F + [H] | 418 |
| carbamoyl | CC(CCF)C(N)=O | CC(C[CH]F)C(N)=O + [H] | 418 |
| nitro | CC(CCF)[N+](=O)[O-] | CC(C[CH]F)[N+](=O)[O-] + [H] | 418 |
| vinyl | C=CC(C)CCF | C=CC(C)C[CH]F + [H] | 418 |
| fluoro | CC(F)CCF | CC(F)C[CH]F + [H] | 419 |
| methoxy | COC(C)CCF | COC(C)C[CH]F + [H] | 419 |
| chloro | CC(Cl)CCF | CC(Cl)C[CH]F + [H] | 419 |
| bromo | CC(Br)CCF | CC(Br)C[CH]F + [H] | 419 |
| cyano | CC(C#N)CCF | CC(C#N)C[CH]F + [H] | 419 |
| acetoxy | CC(=O)OC(C)CCF | CC(=O)OC(C)C[CH]F + [H] | 419 |
| phosphonooxy | CC(CCF)OP(=O)(O)O | CC(C[CH]F)OP(=O)(O)O + [H] | 424 |

Proton affinity

| substituent | molecule | product | proton affinity (kJ/mol) |
| --- | --- | --- | --- |
| cyano | N#CCC(=O)NCC=O | N#CCC(=[OH+])NCC=O | 834 |
| trifluoromethyl | O=CCNC(=O)CC(F)(F)F | O=CCNC(=[OH+])CC(F)(F)F | 852 |
| nitro | O=CCNC(=O)C[N+](=O)[O-] | O=CCNC(=[OH+])C[N+](=O)[O-] | 853 |
| fluoro | O=CCNC(=O)CF | O=CCNC(=[OH+])CF | 859 |
| chloro | O=CCNC(=O)CCl | O=CCNC(=[OH+])CCl | 859 |
| bromo | O=CCNC(=O)CBr | O=CCNC(=[OH+])CBr | 863 |
| nitroamino | O=CCNC(=O)CN[N+](=O)[O-] | O=CCNC(=[OH+])CN[N+](=O)[O-] | 869 |
| methylsulfonyl | CS(=O)(=O)CC(=O)NCC=O | CS(=O)(=O)CC(=[OH+])NCC=O | 871 |
| azido | [N-]=[N+]=NCC(=O)NCC=O | [N-]=[N+]=NCC(=[OH+])NCC=O | 874 |
| mercapto | O=CCNC(=O)CS | O=CCNC(=[OH+])CS | 877 |
| ethynyl | C#CCC(=O)NCC=O | C#CCC(=[OH+])NCC=O | 879 |
| 4-pyridyl | O=CCNC(=O)Cc1ccncc1 | O=CCNC(=[OH+])Cc1ccncc1 | 880 |
| H | CC(=O)NCC=O | CC(=[OH+])NCC=O | 884 |
| hydroxy | O=CCNC(=O)CO | O=CCNC(=[OH+])CO | 885 |
| methyl | CCC(=O)NCC=O | CCC(=[OH+])NCC=O | 890 |
| acetoxy | CC(=O)OCC(=O)NCC=O | CC(=O)OCC(=[OH+])NCC=O | 891 |
| silyl | O=CCNC(=O)C[SiH3] | O=CCNC(=[OH+])C[SiH3] | 892 |
| formyl | O=CCNC(=O)CC=O | O=CCNC(=[OH+])CC=O | 894 |
| ethyl | CCCC(=O)NCC=O | CCCC(=[OH+])NCC=O | 895 |
| methoxy | COCC(=O)NCC=O | COCC(=[OH+])NCC=O | 895 |
| methylthio | CSCC(=O)NCC=O | CSCC(=[OH+])NCC=O | 896 |
| vinyl | C=CCC(=O)NCC=O | C=CCC(=[OH+])NCC=O | 898 |
| isopropyl | CC(C)CC(=O)NCC=O | CC(C)CC(=[OH+])NCC=O | 899 |
| carboxy | O=CCNC(=O)CC(=O)O | O=CCNC(=[OH+])CC(=O)O | 901 |
| tert-butyl | CC(C)(C)CC(=O)NCC=O | CC(C)(C)CC(=[OH+])NCC=O | 904 |
| azidocarbonyl | [N-]=[N+]=NC(=O)CC(=O)NCC=O | [N-]=[N+]=NC(=O)CC(=[OH+])NCC=O | 904 |
| acetyl | CC(=O)CC(=O)NCC=O | CC(=O)CC(=[OH+])NCC=O | 906 |
| phenyl | O=CCNC(=O)Cc1ccccc1 | O=CCNC(=[OH+])Cc1ccccc1 | 907 |
| hydroxymethyl | O=CCNC(=O)CCO | O=CCNC(=[OH+])CCO | 909 |
| amino | NCC(=O)NCC=O | NCC(=[OH+])NCC=O | 910 |
| cyclopropyl | O=CCNC(=O)CC1CC1 | O=CCNC(=[OH+])CC1CC1 | 911 |
| carbamoyl | NC(=O)CC(=O)NCC=O | NC(=O)CC(=[OH+])NCC=O | 914 |
| methoxycarbonyl | COC(=O)CC(=O)NCC=O | COC(=O)CC(=[OH+])NCC=O | 915 |
| benzyl | O=CCNC(=O)CCc1ccccc1 | O=CCNC(=[OH+])CCc1ccccc1 | 915 |
| acetamido | CC(=O)NCC(=O)NCC=O | CC(=O)NCC(=[OH+])NCC=O | 922 |

| substituent | molecule | product | proton affinity (kJ/mol) |
| --- | --- | --- | --- |
| cyano | N#Cc1cc(N)ccn1 | N#Cc1cc(N)cc[nH+]1 | 927 |
| nitro | Nc1ccnc([N+](=O)[O-])c1 | Nc1cc[nH+]c([N+](=O)[O-])c1 | 928 |
| fluoro | Nc1ccnc(F)c1 | Nc1cc[nH+]c(F)c1 | 939 |
| trifluoromethyl | Nc1ccnc(C(F)(F)F)c1 | Nc1cc[nH+]c(C(F)(F)F)c1 | 940 |
| methylsulfonyl | CS(=O)(=O)c1cc(N)ccn1 | CS(=O)(=O)c1cc(N)cc[nH+]1 | 947 |
| chloro | Nc1ccnc(Cl)c1 | Nc1cc[nH+]c(Cl)c1 | 954 |
| bromo | Nc1ccnc(Br)c1 | Nc1cc[nH+]c(Br)c1 | 957 |
| carboxy | Nc1ccnc(C(=O)O)c1 | Nc1cc[nH+]c(C(=O)O)c1 | 960 |
| hydroxy | Nc1ccnc(O)c1 | Nc1cc[nH+]c(O)c1 | 960 |
| formyl | Nc1ccnc(C=O)c1 | Nc1cc[nH+]c(C=O)c1 | 961 |
| carbamoyl | NC(=O)c1cc(N)ccn1 | NC(=O)c1cc(N)cc[nH+]1 | 963 |
| mercapto | Nc1ccnc(S)c1 | Nc1cc[nH+]c(S)c1 | 967 |
| acetyl | CC(=O)c1cc(N)ccn1 | CC(=O)c1cc(N)cc[nH+]1 | 976 |
| methoxy | COc1cc(N)ccn1 | COc1cc(N)cc[nH+]1 | 980 |
| ethynyl | C#Cc1cc(N)ccn1 | C#Cc1cc(N)cc[nH+]1 | 981 |
| methylthio | CSc1cc(N)ccn1 | CSc1cc(N)cc[nH+]1 | 982 |
| H | Nc1ccncc1 | Nc1cc[nH+]cc1 | 983 |
| acetoxy | CC(=O)Oc1cc(N)ccn1 | CC(=O)Oc1cc(N)cc[nH+]1 | 985 |
| vinyl | C=Cc1cc(N)ccn1 | C=Cc1cc(N)cc[nH+]1 | 990 |
| amino | Nc1ccnc(N)c1 | Nc1cc[nH+]c(N)c1 | 990 |
| methoxycarbonyl | COC(=O)c1cc(N)ccn1 | COC(=O)c1cc(N)cc[nH+]1 | 991 |
| hydroxymethyl | Nc1ccnc(CO)c1 | Nc1cc[nH+]c(CO)c1 | 995 |
| cyclopropyl | Nc1ccnc(C2CC2)c1 | Nc1cc[nH+]c(C2CC2)c1 | 996 |
| ethyl | CCc1cc(N)ccn1 | CCc1cc(N)cc[nH+]1 | 999 |
| isopropyl | CC(C)c1cc(N)ccn1 | CC(C)c1cc(N)cc[nH+]1 | 1001 |
| phenyl | Nc1ccnc(-c2ccccc2)c1 | Nc1cc[nH+]c(-c2ccccc2)c1 | 1001 |
| tert-butyl | CC(C)(C)c1cc(N)ccn1 | CC(C)(C)c1cc(N)cc[nH+]1 | 1004 |
| dimethylamino | CN(C)c1cc(N)ccn1 | CN(C)c1cc(N)cc[nH+]1 | 1011 |
| benzyl | Nc1ccnc(Cc2ccccc2)c1 | Nc1cc[nH+]c(Cc2ccccc2)c1 | 1013 |
| aminomethyl | NCc1cc(N)ccn1 | NCc1cc(N)cc[nH+]1 | 1020 |